**Conformers, calculated (gas phase, atoms numbered as in the SMILES, hydrogens last, ±0.1 kcal/mol)**

CC(=O)CCC(F)(F)F:

| conformer | shape | ΔE (kcal/mol) |
| --- | --- | --- |
| 1 | C1-C2-C4-C5 179°; C2-C4-C5-C6 -180°; C4-C5-C6-F7 -60° | 0.00 |
| 2 | C1-C2-C4-C5 159°; C2-C4-C5-C6 -86°; C4-C5-C6-F7 53° | 0.97 |
| 3 | C1-C2-C4-C5 -46°; C2-C4-C5-C6 -71°; C4-C5-C6-F7 179° | 2.80 |

CCOCOCCOC:

| conformer | shape | ΔE (kcal/mol) |
| --- | --- | --- |
| 1 | C1-C2-O3-C4 -83°; C2-O3-C4-O5 -70°; O3-C4-O5-C6 -67°; C4-O5-C6-C7 -179°; O5-C6-C7-O8 179° | 0.00 |
| 2 | C1-C2-O3-C4 180°; C2-O3-C4-O5 -69°; O3-C4-O5-C6 -68°; C4-O5-C6-C7 179°; O5-C6-C7-O8 177° | 0.12 |
| 3 | C1-C2-O3-C4 -177°; C2-O3-C4-O5 67°; O3-C4-O5-C6 58°; C4-O5-C6-C7 57°; O5-C6-C7-O8 59° | 0.13 |
| 4 | C1-C2-O3-C4 -179°; C2-O3-C4-O5 -66°; O3-C4-O5-C6 -65°; C4-O5-C6-C7 -176°; O5-C6-C7-O8 64° | 0.17 |
| 5 | C1-C2-O3-C4 174°; C2-O3-C4-O5 -73°; O3-C4-O5-C6 -68°; C4-O5-C6-C7 102°; O5-C6-C7-O8 76° | 0.25 |